# Bond strengths of CCC=CCCO (calculated, isolated molecules, 298.15 K, ±1.8 kJ/mol)

bond: radicals formed, bond dissociation enthalpy (kJ/mol)
C-C: [CH2]C=CCC + [CH2]O, 306.1
C-C: [CH3] (methyl radical) + [CH2]C=CCCO, 315.7
C-H: C[CH]C=CCCO + [H] (hydrogen atom), 356.1
C-H: CCC=C[CH]CO + [H] (hydrogen atom), 367.1
C-H: CCC=CC[CH]O + [H] (hydrogen atom), 397.5
C-O: [CH2]CC=CCC + [OH] (hydroxyl radical), 400.2
C-C: [CH2]C (ethyl radical) + [CH]=CCCO, 421.2
C-H: [CH2]CC=CCCO + [H] (hydrogen atom), 425.6
C-C: [CH]=CCC + [CH2]CO, 429.4
O-H: CCC=CCC[O] + [H] (hydrogen atom), 444.8
C-H: CCC=[C]CCO + [H] (hydrogen atom), 453.5
C-H: CC[C]=CCCO + [H] (hydrogen atom), 453.7